## Calculated reaction thermochemistry (isolated molecules, 298.15 K, ±0.7 kcal/mol)

| reaction | type | ΔH (kcal/mol) | ΔG (kcal/mol) |
| --- | --- | --- | --- |
| C1=CCN(c2ccncc2)C=C1 + water, O → OC1CC=CCN1c1ccncc1 | addition of water to the C=C bond | -6.1 | 5.5 |